Vibrations, calculated (gas phase, harmonic)

CO[C@@H]1Cc2nccnc2[C@@H]1N(C)c1c(NN)csc1/C=N/O, C14H18N6O2S

Vibrational wavenumbers, cm⁻¹: 22, 34, 55, 60, 71, 92, 104, 118, 122, 139, 146, 161, 163, 190, 216, 224, 233, 266, 282, 293, 328, 332, 348, 357, 368, 398, 401, 419, 440, 456, 509, 534, 547, 553, 599, 612, 650, 704, 709, 740, 749, 756, 776, 807, 811, 867, 870, 886, 895, 915, 958, 967, 970, 985, 988, 1006, 1020, 1064, 1078, 1113, 1135, 1150, 1161, 1171, 1181, 1188, 1204, 1222, 1225, 1228, 1256, 1258, 1275, 1283, 1291, 1296, 1326, 1328, 1351, 1382, 1394, 1402, 1426, 1448, 1466, 1469, 1484, 1497, 1503, 1505, 1516, 1519, 1528, 1577, 1600, 1610, 1627, 1668, 1690, 3002, 3020, 3030, 3031, 3048, 3062, 3098, 3119, 3131, 3144, 3154, 3186, 3202, 3250, 3424, 3462, 3546, 3842
Zero-point energy: 8.869 eV
Entropy at 298.15 K (vibrations below 60 cm^-1 counted as 60): 648.5 J/(mol K)
Rotational constants (GHz): 0.317, 0.202, 0.135

CO[C@@H]1Cc2nccnc2[C@H]1N(C)c1c(NN)csc1/C=N/O, C14H18N6O2S

Vibrational wavenumbers, cm⁻¹: 17, 37, 49, 57, 76, 91, 97, 117, 127, 140, 144, 158, 159, 172, 205, 218, 233, 257, 266, 296, 325, 328, 341, 362, 389, 397, 403, 416, 425, 471, 498, 522, 545, 561, 572, 596, 623, 642, 672, 695, 710, 761, 770, 771, 828, 860, 871, 894, 901, 906, 953, 961, 985, 997, 1018, 1035, 1050, 1078, 1087, 1110, 1150, 1154, 1164, 1172, 1182, 1189, 1191, 1212, 1224, 1242, 1245, 1261, 1273, 1276, 1294, 1310, 1329, 1340, 1352, 1377, 1394, 1407, 1423, 1444, 1463, 1481, 1488, 1496, 1500, 1501, 1514, 1518, 1526, 1546, 1598, 1606, 1621, 1665, 1692, 2983, 2996, 3002, 3008, 3042, 3063, 3074, 3114, 3118, 3145, 3160, 3182, 3200, 3249, 3432, 3547, 3570, 3843
Zero-point energy: 8.852 eV
Entropy at 298.15 K (vibrations below 60 cm^-1 counted as 60): 651.1 J/(mol K)
Rotational constants (GHz): 0.364, 0.202, 0.155

CO[C@@H]1Cc2nccnc2[C@H]1N(C)c1c(NN)csc1/C=N\O, C14H18N6O2S

Vibrational wavenumbers, cm⁻¹: 13, 54, 56, 65, 73, 88, 99, 113, 118, 145, 149, 170, 177, 191, 219, 226, 245, 261, 283, 286, 301, 344, 356, 374, 380, 397, 424, 440, 468, 493, 518, 526, 554, 580, 599, 608, 625, 669, 712, 721, 754, 768, 787, 826, 833, 870, 879, 895, 907, 918, 935, 939, 967, 988, 1012, 1023, 1045, 1077, 1085, 1107, 1152, 1155, 1160, 1177, 1183, 1187, 1192, 1217, 1221, 1231, 1248, 1261, 1275, 1287, 1304, 1324, 1326, 1335, 1346, 1363, 1382, 1402, 1418, 1435, 1464, 1479, 1486, 1495, 1496, 1499, 1504, 1516, 1525, 1578, 1598, 1602, 1625, 1677, 1688, 2990, 3004, 3020, 3041, 3041, 3065, 3081, 3117, 3137, 3148, 3185, 3198, 3201, 3246, 3423, 3463, 3553, 3845
Zero-point energy: 8.884 eV
Entropy at 298.15 K (vibrations below 60 cm^-1 counted as 60): 645.1 J/(mol K)
Rotational constants (GHz): 0.326, 0.202, 0.136

CC(=O)Nc1cc(O)cc([C@@H](C)C(N)=O)n1, C10H13N3O3

Vibrational wavenumbers, cm⁻¹: 27, 31, 47, 54, 76, 104, 132, 192, 218, 232, 251, 266, 287, 301, 318, 389, 430, 443, 468, 495, 525, 538, 560, 573, 606, 626, 639, 651, 668, 726, 750, 791, 826, 876, 879, 927, 996, 1002, 1013, 1048, 1050, 1059, 1091, 1121, 1166, 1191, 1196, 1246, 1254, 1268, 1317, 1339, 1363, 1402, 1408, 1419, 1470, 1482, 1493, 1498, 1502, 1510, 1562, 1628, 1641, 1665, 1761, 1771, 3056, 3058, 3060, 3136, 3137, 3144, 3164, 3233, 3233, 3557, 3631, 3702, 3826
Zero-point energy: 6.310 eV
Entropy at 298.15 K (vibrations below 60 cm^-1 counted as 60): 533.4 J/(mol K)
Rotational constants (GHz): 0.820, 0.311, 0.244